**Conformers (computed, gas phase, atoms numbered as in the SMILES, hydrogens last, ±0.1 kcal/mol)**

O=C(O)c1ccc2nc(O)[nH]c2c1

conformer: shape | relative energy (kcal/mol)
1: O1-C2-O3-H14 0°; O1-C2-C4-C5 179°; N8-C9-O10-H17 0° | 0.00
2: O1-C2-O3-H14 0°; O1-C2-C4-C5 0°; N8-C9-O10-H17 0° | 0.22
3: O1-C2-O3-H14 173°; O1-C2-C4-C5 162°; N8-C9-O10-H17 0° | 5.73
4: O1-C2-O3-H14 0°; O1-C2-C4-C5 -179°; N8-C9-O10-H17 179° | 6.68
5: O1-C2-O3-H14 0°; O1-C2-C4-C5 -1°; N8-C9-O10-H17 -179° | 6.99

O=C(O)c1nc2ccc(Br)cc2[nH]1

1: O1-C2-O3-H14 180°; O1-C2-C4-N5 180°; hydrogen bond O3-H···N5 2.16 Å | 0.00
2: O1-C2-O3-H14 0°; O1-C2-C4-N5 -180° | 2.35
3: O1-C2-O3-H14 0°; O1-C2-C4-N5 0° | 4.41

O=C(O)c1nc2ccc(C3CC3)cc2[nH]1

1: O1-C2-O3-H16 180°; O1-C2-C4-N5 180°; C8-C9-C10-C11 36°; hydrogen bond O3-H···N5 2.15 Å | 0.00
2: O1-C2-O3-H16 -180°; O1-C2-C4-N5 -180°; C8-C9-C10-C11 -145°; hydrogen bond O3-H···N5 2.15 Å | 0.23
3: O1-C2-O3-H16 180°; O1-C2-C4-N5 -179°; C8-C9-C10-C11 -132°; hydrogen bond O3-H···N5 2.15 Å | 0.88
4: O1-C2-O3-H16 0°; O1-C2-C4-N5 179°; C8-C9-C10-C11 -35° | 2.75
5: O1-C2-O3-H16 0°; O1-C2-C4-N5 -180°; C8-C9-C10-C11 -145° | 3.01

O=C(O)c1nc2ccc(CO)cc2[nH]1

1: O1-C2-O3-H15 180°; O1-C2-C4-N5 -180°; C8-C9-C10-O11 155°; C9-C10-O11-H20 -64°; hydrogen bond O3-H···N5 2.15 Å | 0.00
2: O1-C2-O3-H15 180°; O1-C2-C4-N5 -180°; C8-C9-C10-O11 -180°; C9-C10-O11-H20 -179°; hydrogen bond O3-H···N5 2.15 Å | 0.21
3: O1-C2-O3-H15 180°; O1-C2-C4-N5 -180°; C8-C9-C10-O11 -108°; C9-C10-O11-H20 55°; hydrogen bond O3-H···N5 2.15 Å | 0.47
4: O1-C2-O3-H15 -180°; O1-C2-C4-N5 180°; C8-C9-C10-O11 41°; C9-C10-O11-H20 -171°; hydrogen bond O3-H···N5 2.15 Å | 1.16

O=Cc1ccc2nc(C3CC3)[nH]c2c1

1: O1-C2-C3-C4 -180°; N7-C8-C9-C10 -33° | 0.00
2: O1-C2-C3-C4 -180°; N7-C8-C9-C10 -145° | 1.64

O=Cc1ccc2nc(CO)[nH]c2c1

1: O1-C2-C3-C4 180°; N7-C8-C9-O10 -179°; C8-C9-O10-H19 -178° | 0.00
2: O1-C2-C3-C4 -180°; N7-C8-C9-O10 154°; C8-C9-O10-H19 -77° | 0.12
3: O1-C2-C3-C4 0°; N7-C8-C9-O10 172°; C8-C9-O10-H19 175° | 0.41
4: O1-C2-C3-C4 0°; N7-C8-C9-O10 153°; C8-C9-O10-H19 -76° | 0.56